Reaction thermochemistry (calculated, isolated molecules, 298.15 K, ±1 kcal/mol)

{"reaction": "CSc1ccc2cccc(OC(C)=O)c2c1 + nitric acid (O[N+](=O)[O-]) = CSc1cc2c(OC(C)=O)cccc2cc1[N+](=O)[O-] + water (O)", "type": "nitration of the aromatic ring with nitric acid", "reaction_enthalpy_kcal_per_mol": -24.3}
{"reaction": "CSc1ccc2cccc(OC(C)=O)c2c1 + nitric acid (O[N+](=O)[O-]) = CSc1ccc2ccc([N+](=O)[O-])c(OC(C)=O)c2c1 + water (O)", "type": "nitration of the aromatic ring with nitric acid", "reaction_enthalpy_kcal_per_mol": -25.2}
{"reaction": "CSc1ccc2cccc(OC(C)=O)c2c1 + methane (C) = ethane (CC) + CSc1ccc2cccc(OC=O)c2c1", "type": "exchange of groups with methane", "reaction_enthalpy_kcal_per_mol": 11.8}
{"reaction": "CSc1ccc2cccc(OC(C)=O)c2c1 + chlorine (ClCl) = CSc1ccc2cccc(OC(C)=O)c2c1Cl + hydrogen chloride (Cl)", "type": "chlorination of the aromatic ring", "reaction_enthalpy_kcal_per_mol": -21.9}